Acidities of COC(=O)c1cc(C(C)(C)C)oc1S, computed (isolated molecules, 298.15 K, from a machine-learned potential, ±2 kJ/mol)

ion formed: atom, deprotonation enthalpy (kJ/mol)
COC(=O)c1cc(C(C)(C)C)oc1[S-]: S, 1385